# Conformers, computed (isolated molecules, atoms numbered as in the SMILES, hydrogens last, machine-learned potential, ±0.1 kcal/mol)

## COC(=O)[C@H]1CC[C@H](/N=C\c2ccccc2)[C@H]2C[C@@H](C(C)C)[C@@H]21

conformer: shape | ΔE (kcal/mol)
1: C1-O2-C3-O4 0°; O2-C3-C5-C6 -62°; C7-C8-N9-C10 124°; N9-C10-C11-C12 -130°; C18-C19-C20-C21 -65°; C3 on C5 equatorial; N9 on C8 equatorial; C18 on C17 equatorial; C19 on C23 equatorial | 0.00
2: C1-O2-C3-O4 0°; O2-C3-C5-C6 -66°; C7-C8-N9-C10 125°; N9-C10-C11-C12 -130°; C18-C19-C20-C21 61°; C3 on C5 equatorial; N9 on C8 equatorial; C18 on C17 equatorial; C19 on C23 equatorial | 1.02
3: C1-O2-C3-O4 0°; O2-C3-C5-C6 -66°; C7-C8-N9-C10 144°; N9-C10-C11-C12 -68°; C18-C19-C20-C21 61°; C3 on C5 equatorial; N9 on C8 equatorial; C18 on C17 equatorial; C19 on C23 equatorial | 1.54
4: C1-O2-C3-O4 1°; O2-C3-C5-C6 87°; C7-C8-N9-C10 132°; N9-C10-C11-C12 46°; C18-C19-C20-C21 -66° | 2.26
5: C1-O2-C3-O4 1°; O2-C3-C5-C6 92°; C7-C8-N9-C10 108°; N9-C10-C11-C12 138°; C18-C19-C20-C21 -66° | 2.67

## COC(=O)[C@H]1CC[C@H](/N=C\c2ccccc2)[C@@H]2C[C@H](C(C)C)[C@H]21

1: C1-O2-C3-O4 0°; O2-C3-C5-C6 -7°; C7-C8-N9-C10 108°; N9-C10-C11-C12 -43°; C18-C19-C20-C21 68°; C3 on C5 axial; N9 on C8 axial; C18 on C17 equatorial; C19 on C23 equatorial | 0.00
2: C1-O2-C3-O4 -1°; O2-C3-C5-C6 159°; C7-C8-N9-C10 143°; N9-C10-C11-C12 -68°; C18-C19-C20-C21 -178°; C3 on C5 axial; N9 on C8 axial; C18 on C17 equatorial; C19 on C23 equatorial | 0.95
3: C1-O2-C3-O4 1°; O2-C3-C5-C6 -50°; C7-C8-N9-C10 141°; N9-C10-C11-C12 39°; C18-C19-C20-C21 -170° | 2.11
4: C1-O2-C3-O4 1°; O2-C3-C5-C6 -51°; C7-C8-N9-C10 110°; N9-C10-C11-C12 138°; C18-C19-C20-C21 -170° | 2.58
5: C1-O2-C3-O4 -3°; O2-C3-C5-C6 144°; C7-C8-N9-C10 111°; N9-C10-C11-C12 137°; C18-C19-C20-C21 174° | 2.65

## COC(=O)[C@H]1CC[C@@H](/N=C/c2ccccc2)[C@H]2C[C@@H](C(C)C)[C@@H]21

1: C1-O2-C3-O4 -1°; O2-C3-C5-C6 133°; C7-C8-N9-C10 -120°; N9-C10-C11-C12 1°; C18-C19-C20-C21 -66°; C3 on C5 equatorial; N9 on C8 axial; C18 on C17 equatorial; C19 on C23 equatorial | 0.00
2: C1-O2-C3-O4 0°; O2-C3-C5-C6 123°; C7-C8-N9-C10 -126°; N9-C10-C11-C12 178°; C18-C19-C20-C21 59°; C3 on C5 equatorial; N9 on C8 axial; C18 on C17 equatorial; C19 on C23 equatorial | 0.96
3: C1-O2-C3-O4 1°; O2-C3-C5-C6 83°; C7-C8-N9-C10 -124°; N9-C10-C11-C12 4°; C18-C19-C20-C21 -63°; C3 on C5 equatorial; N9 on C8 axial; C18 on C17 equatorial; C19 on C23 equatorial | 1.15
4: C1-O2-C3-O4 0°; O2-C3-C5-C6 -71°; C7-C8-N9-C10 -128°; N9-C10-C11-C12 179°; C18-C19-C20-C21 -174°; C3 on C5 equatorial; N9 on C8 axial; C18 on C17 equatorial; C19 on C23 equatorial | 1.39
5: C1-O2-C3-O4 0°; O2-C3-C5-C6 -83°; C7-C8-N9-C10 -124°; N9-C10-C11-C12 1°; C18-C19-C20-C21 -65°; C3 on C5 equatorial; N9 on C8 axial; C18 on C17 equatorial; C19 on C23 equatorial | 1.61